# Geometry (calculated, gas phase, Å, at the energy minimum)

## CS[C@@]1(F)C[C@H](F)C[C@@](N)(OC(F)(F)F)O1, C7H10F5NO2S

Rotational constants (GHz): 0.591, 0.432, 0.333

26
CS[C@@]1(F)C[C@H](F)C[C@@](N)(OC(F)(F)F)O1 C7H10F5NO2S
C -0.260 -2.568 0.083
H -3.046 -0.772 -0.402
H -2.403 -0.742 1.117
F -0.997 -2.596 1.200
C 1.450 0.508 -1.049
O -0.664 -1.648 -0.805
C -1.095 -0.303 -0.341
H 2.250 1.200 -1.303
C 0.401 0.535 -2.158
C -1.016 0.518 -1.607
F 1.008 -2.399 0.461
H 0.334 0.643 3.179
F 0.549 1.694 -2.910
S 2.121 0.804 1.571
H 0.721 2.340 2.779
H 1.808 1.399 3.819
H -1.309 1.534 -1.353
H 1.869 -0.491 -0.951
H -1.718 0.119 -2.335
C 1.128 1.353 2.972
F 0.406 2.207 0.197
O -0.230 0.119 0.667
N -2.395 -0.300 0.209
H 0.567 -0.297 -2.838
C 0.868 0.904 0.290
F -0.348 -3.761 -0.491

## CS[C@@]1(F)CC[C@H](F)[C@@H](C(F)(F)F)CCO1, C9H13F5OS

Rotational constants (GHz): 0.980, 0.264, 0.243

29
CS[C@@]1(F)CC[C@H](F)[C@@H](C(F)(F)F)CCO1 C9H13F5OS
H 0.096 2.400 1.596
H 3.367 -1.054 3.433
H 1.660 -1.087 3.919
H 0.141 2.626 -0.859
H 2.182 -1.910 2.422
C 0.512 0.621 -1.398
O 0.238 -0.886 1.041
H -2.141 -1.627 -1.179
C 0.599 1.754 -0.388
H 1.654 1.984 -0.245
C 2.341 -1.057 3.073
C -0.078 1.534 0.959
C -0.921 0.090 -1.623
F -0.392 -0.898 -3.717
H -1.809 -0.500 1.016
F 1.031 1.143 -2.580
H -1.647 0.828 -1.271
H -1.323 -2.186 1.004
C -1.155 -1.249 -0.912
S 2.130 0.482 2.162
H -0.422 -1.972 -1.274
F -1.269 1.077 -3.755
H 1.161 -0.208 -1.125
C -1.088 -1.203 0.601
C -1.247 -0.081 -3.098
F -2.473 -0.618 -3.246
H -1.160 1.452 0.846
C 0.392 0.307 1.720
F -0.379 0.238 2.879

## CS[C@@]1(F)CC[C@@H](F)[C@@]2(O)CSCC[C@@]2([N+](=O)[O-])C1, C11H17F2NO3S2

Rotational constants (GHz): 0.448, 0.256, 0.253

36
CS[C@@]1(F)CC[C@@H](F)[C@@]2(O)CSCC[C@@]2([N+](=O)[O-])C1 C11H17F2NO3S2
H -1.735 -0.846 -1.286
H 1.877 1.305 -2.226
H 0.431 2.045 -0.630
C 0.028 1.088 -0.300
F 0.762 2.111 1.713
H 0.534 0.770 -4.231
N 2.253 0.006 -0.089
H -2.703 3.176 3.185
H -0.949 2.995 3.354
H -1.210 -1.852 2.264
C -0.119 -0.015 2.043
C -0.059 -2.034 0.530
H 0.936 -0.276 2.153
H -1.813 -0.840 0.973
H 0.864 -2.313 1.035
H -0.516 1.293 -2.927
C -0.962 -1.474 -1.727
F -0.754 -3.220 0.311
H -1.334 -2.495 -1.735
O 2.716 -1.038 0.363
H -2.038 1.617 3.691
C -0.900 -1.185 1.460
H 2.019 -0.404 -2.675
C -0.205 1.246 1.206
O 2.796 1.088 0.001
C 0.164 0.502 -3.243
S -0.718 -1.052 -3.458
C 0.924 -0.029 -0.857
H 1.965 -2.446 -0.908
C 0.308 -1.467 -0.861
H -0.940 0.977 -0.785
H -0.475 0.220 3.044
C 1.342 0.358 -2.292
C -1.867 2.490 3.068
O 1.195 -2.372 -1.481
S -1.819 2.071 1.318

## CS[C@@]1(F)CC[C@@H](F)[C@]2(O)CSCC[C@@]2([N+](=O)[O-])C1, C11H17F2NO3S2

Rotational constants (GHz): 0.552, 0.246, 0.215

36
CS[C@@]1(F)CC[C@@H](F)[C@]2(O)CSCC[C@@]2([N+](=O)[O-])C1 C11H17F2NO3S2
C 1.712 -0.766 -1.034
H -2.624 -1.814 0.225
C -0.843 -0.854 1.017
N -1.461 0.150 -1.286
C -3.354 0.872 0.957
S -3.380 -0.523 2.102
H -2.061 -2.443 1.779
H -2.000 2.291 0.102
C 4.044 1.364 -1.796
C 1.575 -1.492 0.300
C -1.953 1.420 0.752
C -0.950 0.435 0.126
H -3.803 0.563 0.011
H -0.246 -2.433 -0.329
H 4.917 1.987 -1.615
H -1.534 1.737 1.707
H 1.945 -0.890 1.130
S 2.944 1.650 -0.402
F 1.131 1.158 -2.229
H -3.993 1.640 1.389
C 0.150 -1.935 0.553
H 1.000 -1.173 -1.754
O -1.439 -1.002 -1.699
H 3.567 1.675 -2.721
O -0.357 -0.401 2.266
C 0.379 1.198 0.013
H 0.157 2.225 -0.275
C 1.472 0.731 -0.943
H 2.703 -0.932 -1.453
H 4.363 0.327 -1.861
F 0.179 -2.890 1.568
C -2.207 -1.539 1.192
H -1.128 -0.258 2.833
H 2.171 -2.403 0.276
O -1.858 1.103 -1.930
H 0.781 1.221 1.026

## CS[C@@]1(F)CC[C@H](F)[C@@]2(O)CSCC[C@@]2([N+](=O)[O-])C1, C11H17F2NO3S2

Rotational constants (GHz): 0.441, 0.297, 0.253

36
CS[C@@]1(F)CC[C@H](F)[C@@]2(O)CSCC[C@@]2([N+](=O)[O-])C1 C11H17F2NO3S2
H 0.035 0.997 1.713
F -0.020 1.686 -2.300
C 0.220 -1.233 0.229
C -1.826 -0.150 -1.027
H -0.176 2.894 -0.716
H 2.828 -1.712 -0.082
O 0.664 -1.493 -2.361
H 2.288 1.725 -1.580
H -4.339 -1.440 2.079
H -2.296 1.928 -1.156
H 0.710 2.596 1.404
F -1.636 -2.420 -0.633
N 1.374 -0.620 -1.899
C -1.293 -1.193 -0.064
C 2.635 -0.665 0.165
S 2.391 1.200 2.221
C 1.248 -0.295 -0.408
H 2.128 -1.199 2.215
O 2.227 -0.013 -2.536
H 3.383 -0.053 -0.330
H -1.387 -0.340 -2.005
H -1.811 1.428 0.453
H -2.894 -0.335 -1.131
C -0.219 1.823 -0.924
H -3.977 -2.024 0.448
H -4.189 -0.275 0.754
C -1.598 1.293 -0.609
S -2.068 -1.116 1.578
C 0.884 1.526 1.284
C 1.012 1.238 -0.215
H 0.352 -1.124 1.303
C 2.745 -0.485 1.673
O 2.120 1.981 -0.664
H 0.524 -2.252 -0.007
C -3.815 -1.214 1.155
H 3.777 -0.663 1.972

## CS[C@@]1(F)CC[C@@H]2CSC[C@@H]2C1, C9H15FS2

Rotational constants (GHz): 1.337, 0.474, 0.436

27
CS[C@@]1(F)CC[C@@H]2CSC[C@@H]2C1 C9H15FS2
H -1.750 -0.045 0.057
C 0.601 0.688 1.372
H -1.228 0.028 2.363
C -0.609 2.426 0.161
S 1.168 -1.515 -1.741
C 1.181 -0.725 1.408
H -0.521 -1.394 -3.445
C 0.432 -0.903 -3.267
C -0.859 0.024 -0.573
H -1.329 2.629 -0.630
S -1.493 2.344 1.757
H -0.649 -1.897 1.389
H 1.122 -1.169 -4.064
H 0.115 3.238 0.193
H -1.201 0.300 -1.570
C -0.564 0.891 2.343
H 2.130 -0.728 0.871
H 0.934 1.193 -0.702
H 0.744 -2.735 0.723
C 0.250 -1.765 0.784
H 1.399 -1.012 2.438
H 0.309 0.177 -3.253
C -0.225 -1.354 -0.600
F -1.223 -2.251 -0.994
H 1.386 1.397 1.649
C 0.089 1.083 -0.018
H -0.209 1.074 3.354